# Bond dissociation enthalpies (calculated, gas phase, 298.15 K, ±0.5 kcal/mol)

## O=[N+]([O-])CCCS

bond	radicals formed	bond dissociation enthalpy (kcal/mol)
C-N	O=[N+][O-] + [CH2]CCS	62.5
C-S	[CH2]CC[N+](=O)[O-] + sulfanyl radical ([SH])	75.5
C-C	[CH2]C[N+](=O)[O-] + [CH2]S	85.3
S-H	O=[N+]([O-])CCC[S] + hydrogen atom ([H])	87.7
C-C	[CH2][N+](=O)[O-] + [CH2]CS	90.4
C-H	O=[N+]([O-])CC[CH]S + hydrogen atom ([H])	94.9
C-H	O=[N+]([O-])[CH]CCS + hydrogen atom ([H])	97.6
C-H	O=[N+]([O-])C[CH]CS + hydrogen atom ([H])	99.2

## O=[N+]([O-])NCCCF

bond	radicals formed	bond dissociation enthalpy (kcal/mol)
N-N	O=[N+][O-] + [NH]CCCF	50.2
C-C	[CH2]N[N+](=O)[O-] + [CH2]CF	85.3
C-N	[NH][N+](=O)[O-] + [CH2]CCF	91.5
C-H	O=[N+]([O-])N[CH]CCF + hydrogen atom ([H])	93.0
C-C	[CH2]CN[N+](=O)[O-] + [CH2]F	93.1
C-H	O=[N+]([O-])NCC[CH]F + hydrogen atom ([H])	99.3
C-H	O=[N+]([O-])NC[CH]CF + hydrogen atom ([H])	100.5
N-H	O=[N+]([O-])[N]CCCF + hydrogen atom ([H])	100.5
C-F	[CH2]CCN[N+](=O)[O-] + fluorine atom ([F])	112.9

## O=[N+]([O-])NCCCO

bond	radicals formed	bond dissociation enthalpy (kcal/mol)
N-N	O=[N+][O-] + [NH]CCCO	50.8
C-C	[CH2]N[N+](=O)[O-] + [CH2]CO	86.3
C-C	[CH2]CN[N+](=O)[O-] + [CH2]O	89.4
C-H	O=[N+]([O-])N[CH]CCO + hydrogen atom ([H])	92.6
C-N	[NH][N+](=O)[O-] + [CH2]CCO	93.4
C-O	[CH2]CCN[N+](=O)[O-] + hydroxyl radical ([OH])	95.7
C-H	O=[N+]([O-])NCC[CH]O + hydrogen atom ([H])	95.8
C-H	O=[N+]([O-])NC[CH]CO + hydrogen atom ([H])	100.9
N-H	O=[N+]([O-])[N]CCCO + hydrogen atom ([H])	101.5
O-H	[O]CCCN[N+](=O)[O-] + hydrogen atom ([H])	106.6